**Electron affinities of radicals, computed (gas phase, 298.15 K, ±2 kJ/mol)**

radical,anion,electron affinity (kJ/mol)
[NH]CCC=Cc1cccc(O)c1,[NH-]CCC=Cc1cccc(O)c1,103
NCCC=Cc1cccc([O])c1,NCCC=Cc1cccc([O-])c1,233
[NH]CCC=Cc1cccc([N+](=O)[O-])c1,[NH-]CCC=Cc1cccc([N+](=O)[O-])c1,134